A relaxed molecule: computed positions (Å); atoms in the order of the SMILES, hydrogens last

26
C11H12O3
C 3.85 -0.64 2.94
O 2.67 -1.36 2.64
C 1.78 -0.78 1.80
C 0.64 -1.53 1.51
C -0.32 -1.02 0.66
C -0.17 0.24 0.08
C -1.17 0.83 -0.85
O -1.04 1.96 -1.27
C -2.37 -0.01 -1.24
C -3.18 0.66 -2.33
C -2.46 0.67 -3.65
O -1.47 0.03 -3.88
C 0.98 0.98 0.38
C 1.95 0.48 1.24
H 4.43 -0.44 2.04
H 3.62 0.30 3.44
H 4.43 -1.27 3.61
H 0.54 -2.51 1.96
H -1.19 -1.62 0.44
H -2.98 -0.18 -0.35
H -2.02 -0.99 -1.58
H -4.13 0.15 -2.48
H -3.41 1.70 -2.07
H -2.92 1.30 -4.44
H 1.09 1.96 -0.07
H 2.83 1.08 1.45

SMILES: COc1ccc(C(=O)CCC=O)cc1